## Conformers (calculated, isolated molecules, atoms numbered as in the SMILES, hydrogens last, ±0.4 kJ/mol)

### N[C@@]1(C(F)(F)F)CO[C@@H](C(F)F)C1

conformer	shape	ΔE (kJ/mol)
1	H14-N1-C2-C3 -61°; N1-C2-C3-F4 -58°; O8-C9-C10-F11 177°	0.0
2	H14-N1-C2-C3 -57°; N1-C2-C3-F4 61°; O8-C9-C10-F11 -177°	2.4
3	H14-N1-C2-C3 -170°; N1-C2-C3-F4 62°; O8-C9-C10-F11 68°	3.3
4	H14-N1-C2-C3 64°; N1-C2-C3-F4 -57°; O8-C9-C10-F11 69°	4.9
5	H14-N1-C2-C3 75°; N1-C2-C3-F4 63°; O8-C9-C10-F11 177°	10.2

### O=[N+]([O-])[C@H]1C=C[C@@H](B(O)O)C=C1

conformer	shape	ΔE (kJ/mol)
1	O1-N2-C4-C5 -62°; C6-C7-B8-O9 61°; C7-B8-O9-H17 0°; C7-B8-O10-H18 -180°; hydrogen bond O9-H···O1 1.89 Å	0.0
2	O1-N2-C4-C5 119°; C6-C7-B8-O9 155°; C7-B8-O9-H17 -180°; C7-B8-O10-H18 179°	30.8

### CO[C@@H](C)CC1CC1

conformer	shape	ΔE (kJ/mol)
1	C1-O2-C3-C4 78°; O2-C3-C5-C6 63°; C3-C5-C6-C7 83°	0.0
2	C1-O2-C3-C4 74°; O2-C3-C5-C6 175°; C3-C5-C6-C7 -149°	2.2
3	C1-O2-C3-C4 157°; O2-C3-C5-C6 173°; C3-C5-C6-C7 -151°	2.6
4	C1-O2-C3-C4 73°; O2-C3-C5-C6 175°; C3-C5-C6-C7 92°	2.8
5	C1-O2-C3-C4 167°; O2-C3-C5-C6 -58°; C3-C5-C6-C7 -163°	2.9